## Computed bond dissociation enthalpies (isolated molecules, 298.15 K, some bonds left out, from a machine-learned potential, ±2 kJ/mol)

### NCc1cccc(C(=O)OCC(N)=O)c1

{"bond": "C-N", "radicals_formed": "amino radical ([NH2]) + [CH2]c1cccc(C(=O)OCC(N)=O)c1", "bond_dissociation_enthalpy_kj_per_mol": 310.3}
{"bond": "C-C", "radicals_formed": "[CH2]N + NC(=O)COC(=O)c1c[c]ccc1", "bond_dissociation_enthalpy_kj_per_mol": 403.4}
{"bond": "C-C", "radicals_formed": "NCc1c[c]ccc1 + NC(=O)CO[C]=O", "bond_dissociation_enthalpy_kj_per_mol": 454.9}
{"bond": "C-O", "radicals_formed": "NCc1cccc([C]=O)c1 + NC(=O)C[O]", "bond_dissociation_enthalpy_kj_per_mol": 411.8}
{"bond": "C-O", "radicals_formed": "NCc1cccc(C([O])=O)c1 + [CH2]C(N)=O", "bond_dissociation_enthalpy_kj_per_mol": 354.9}
{"bond": "C-C", "radicals_formed": "[CH2]OC(=O)c1cccc(CN)c1 + N[C]=O", "bond_dissociation_enthalpy_kj_per_mol": 358.8}
{"bond": "C-N", "radicals_formed": "NCc1cccc(C(=O)OC[C]=O)c1 + amino radical ([NH2])", "bond_dissociation_enthalpy_kj_per_mol": 419.5}
{"bond": "N-H", "radicals_formed": "[NH]Cc1cccc(C(=O)OCC(N)=O)c1 + hydrogen atom ([H])", "bond_dissociation_enthalpy_kj_per_mol": 418.2}
{"bond": "C-H", "radicals_formed": "N[CH]c1cccc(C(=O)OCC(N)=O)c1 + hydrogen atom ([H])", "bond_dissociation_enthalpy_kj_per_mol": 339.1}
{"bond": "C-H", "radicals_formed": "NCc1[c]ccc(C(=O)OCC(N)=O)c1 + hydrogen atom ([H])", "bond_dissociation_enthalpy_kj_per_mol": 471.7}
{"bond": "C-H", "radicals_formed": "NCc1c[c]cc(C(=O)OCC(N)=O)c1 + hydrogen atom ([H])", "bond_dissociation_enthalpy_kj_per_mol": 472.9}
{"bond": "C-H", "radicals_formed": "NCc1cc[c]c(C(=O)OCC(N)=O)c1 + hydrogen atom ([H])", "bond_dissociation_enthalpy_kj_per_mol": 474.2}
{"bond": "N-H", "radicals_formed": "[NH]C(=O)COC(=O)c1cccc(CN)c1 + hydrogen atom ([H])", "bond_dissociation_enthalpy_kj_per_mol": 475.1}
{"bond": "C-H", "radicals_formed": "NCc1[c]c(C(=O)OCC(N)=O)ccc1 + hydrogen atom ([H])", "bond_dissociation_enthalpy_kj_per_mol": 474.4}

### NCc1cccc(C(=O)OCC=O)c1

{"bond": "C-N", "radicals_formed": "amino radical ([NH2]) + [CH2]c1cccc(C(=O)OCC=O)c1", "bond_dissociation_enthalpy_kj_per_mol": 311.5}
{"bond": "C-C", "radicals_formed": "[CH2]N + O=CCOC(=O)c1c[c]ccc1", "bond_dissociation_enthalpy_kj_per_mol": 400.9}
{"bond": "C-C", "radicals_formed": "NCc1c[c]ccc1 + O=[C]OCC=O", "bond_dissociation_enthalpy_kj_per_mol": 458.1}
{"bond": "C-O", "radicals_formed": "NCc1cccc([C]=O)c1 + [O]CC=O", "bond_dissociation_enthalpy_kj_per_mol": 418.3}
{"bond": "C-O", "radicals_formed": "NCc1cccc(C([O])=O)c1 + [CH2]C=O", "bond_dissociation_enthalpy_kj_per_mol": 332.9}
{"bond": "C-C", "radicals_formed": "[CH2]OC(=O)c1cccc(CN)c1 + formyl radical ([CH]=O)", "bond_dissociation_enthalpy_kj_per_mol": 336.6}
{"bond": "N-H", "radicals_formed": "[NH]Cc1cccc(C(=O)OCC=O)c1 + hydrogen atom ([H])", "bond_dissociation_enthalpy_kj_per_mol": 418.8}
{"bond": "C-H", "radicals_formed": "N[CH]c1cccc(C(=O)OCC=O)c1 + hydrogen atom ([H])", "bond_dissociation_enthalpy_kj_per_mol": 334.6}
{"bond": "C-H", "radicals_formed": "NCc1[c]ccc(C(=O)OCC=O)c1 + hydrogen atom ([H])", "bond_dissociation_enthalpy_kj_per_mol": 473.2}
{"bond": "C-H", "radicals_formed": "NCc1c[c]cc(C(=O)OCC=O)c1 + hydrogen atom ([H])", "bond_dissociation_enthalpy_kj_per_mol": 472.2}
{"bond": "C-H", "radicals_formed": "NCc1cc[c]c(C(=O)OCC=O)c1 + hydrogen atom ([H])", "bond_dissociation_enthalpy_kj_per_mol": 476.5}
{"bond": "C-H", "radicals_formed": "NCc1cccc(C(=O)O[CH]C=O)c1 + hydrogen atom ([H])", "bond_dissociation_enthalpy_kj_per_mol": 367.6}
{"bond": "C-H", "radicals_formed": "NCc1cccc(C(=O)OC[C]=O)c1 + hydrogen atom ([H])", "bond_dissociation_enthalpy_kj_per_mol": 373.9}
{"bond": "C-H", "radicals_formed": "NCc1[c]c(C(=O)OCC=O)ccc1 + hydrogen atom ([H])", "bond_dissociation_enthalpy_kj_per_mol": 475.0}

### NCc1cccc(C(=O)OCCl)c1

{"bond": "C-N", "radicals_formed": "amino radical ([NH2]) + [CH2]c1cccc(C(=O)OCCl)c1", "bond_dissociation_enthalpy_kj_per_mol": 302.9}
{"bond": "C-C", "radicals_formed": "[CH2]N + O=C(OCCl)c1c[c]ccc1", "bond_dissociation_enthalpy_kj_per_mol": 395.9}
{"bond": "C-C", "radicals_formed": "NCc1c[c]ccc1 + O=[C]OCCl", "bond_dissociation_enthalpy_kj_per_mol": 449.7}
{"bond": "C-O", "radicals_formed": "NCc1cccc([C]=O)c1 + [O]CCl", "bond_dissociation_enthalpy_kj_per_mol": 399.0}
{"bond": "C-O", "radicals_formed": "NCc1cccc(C([O])=O)c1 + [CH2]Cl", "bond_dissociation_enthalpy_kj_per_mol": 354.0}
{"bond": "C-Cl", "radicals_formed": "[CH2]OC(=O)c1cccc(CN)c1 + chlorine atom ([Cl])", "bond_dissociation_enthalpy_kj_per_mol": 338.2}
{"bond": "N-H", "radicals_formed": "[NH]Cc1cccc(C(=O)OCCl)c1 + hydrogen atom ([H])", "bond_dissociation_enthalpy_kj_per_mol": 418.5}
{"bond": "C-H", "radicals_formed": "N[CH]c1cccc(C(=O)OCCl)c1 + hydrogen atom ([H])", "bond_dissociation_enthalpy_kj_per_mol": 334.7}
{"bond": "C-H", "radicals_formed": "NCc1[c]ccc(C(=O)OCCl)c1 + hydrogen atom ([H])", "bond_dissociation_enthalpy_kj_per_mol": 472.9}
{"bond": "C-H", "radicals_formed": "NCc1c[c]cc(C(=O)OCCl)c1 + hydrogen atom ([H])", "bond_dissociation_enthalpy_kj_per_mol": 472.1}
{"bond": "C-H", "radicals_formed": "NCc1cc[c]c(C(=O)OCCl)c1 + hydrogen atom ([H])", "bond_dissociation_enthalpy_kj_per_mol": 477.6}
{"bond": "C-H", "radicals_formed": "NCc1cccc(C(=O)O[CH]Cl)c1 + hydrogen atom ([H])", "bond_dissociation_enthalpy_kj_per_mol": 405.0}
{"bond": "C-H", "radicals_formed": "NCc1[c]c(C(=O)OCCl)ccc1 + hydrogen atom ([H])", "bond_dissociation_enthalpy_kj_per_mol": 476.4}

### NCc1cccc(C(=O)OCO)c1

{"bond": "C-N", "radicals_formed": "amino radical ([NH2]) + [CH2]c1cccc(C(=O)OCO)c1", "bond_dissociation_enthalpy_kj_per_mol": 308.2}
{"bond": "C-C", "radicals_formed": "[CH2]N + O=C(OCO)c1c[c]ccc1", "bond_dissociation_enthalpy_kj_per_mol": 401.0}
{"bond": "C-C", "radicals_formed": "NCc1c[c]ccc1 + O=[C]OCO", "bond_dissociation_enthalpy_kj_per_mol": 455.8}
{"bond": "C-O", "radicals_formed": "NCc1cccc([C]=O)c1 + [O]CO", "bond_dissociation_enthalpy_kj_per_mol": 415.9}
{"bond": "C-O", "radicals_formed": "NCc1cccc(C([O])=O)c1 + [CH2]O", "bond_dissociation_enthalpy_kj_per_mol": 388.6}
{"bond": "C-O", "radicals_formed": "[CH2]OC(=O)c1cccc(CN)c1 + hydroxyl radical ([OH])", "bond_dissociation_enthalpy_kj_per_mol": 420.4}
{"bond": "N-H", "radicals_formed": "[NH]Cc1cccc(C(=O)OCO)c1 + hydrogen atom ([H])", "bond_dissociation_enthalpy_kj_per_mol": 418.4}
{"bond": "C-H", "radicals_formed": "N[CH]c1cccc(C(=O)OCO)c1 + hydrogen atom ([H])", "bond_dissociation_enthalpy_kj_per_mol": 335.3}
{"bond": "C-H", "radicals_formed": "NCc1[c]ccc(C(=O)OCO)c1 + hydrogen atom ([H])", "bond_dissociation_enthalpy_kj_per_mol": 472.2}
{"bond": "C-H", "radicals_formed": "NCc1c[c]cc(C(=O)OCO)c1 + hydrogen atom ([H])", "bond_dissociation_enthalpy_kj_per_mol": 471.8}
{"bond": "C-H", "radicals_formed": "NCc1cc[c]c(C(=O)OCO)c1 + hydrogen atom ([H])", "bond_dissociation_enthalpy_kj_per_mol": 477.0}
{"bond": "C-H", "radicals_formed": "NCc1cccc(C(=O)O[CH]O)c1 + hydrogen atom ([H])", "bond_dissociation_enthalpy_kj_per_mol": 409.4}
{"bond": "O-H", "radicals_formed": "NCc1cccc(C(=O)OC[O])c1 + hydrogen atom ([H])", "bond_dissociation_enthalpy_kj_per_mol": 450.1}
{"bond": "C-H", "radicals_formed": "NCc1[c]c(C(=O)OCO)ccc1 + hydrogen atom ([H])", "bond_dissociation_enthalpy_kj_per_mol": 475.9}

### NCc1cccc(C(=O)OCS)c1

{"bond": "C-N", "radicals_formed": "amino radical ([NH2]) + [CH2]c1cccc(C(=O)OCS)c1", "bond_dissociation_enthalpy_kj_per_mol": 308.3}
{"bond": "C-C", "radicals_formed": "[CH2]N + O=C(OCS)c1c[c]ccc1", "bond_dissociation_enthalpy_kj_per_mol": 401.0}
{"bond": "C-C", "radicals_formed": "NCc1c[c]ccc1 + O=[C]OCS", "bond_dissociation_enthalpy_kj_per_mol": 455.0}
{"bond": "C-O", "radicals_formed": "NCc1cccc([C]=O)c1 + [O]CS", "bond_dissociation_enthalpy_kj_per_mol": 417.1}
{"bond": "C-O", "radicals_formed": "NCc1cccc(C([O])=O)c1 + [CH2]S", "bond_dissociation_enthalpy_kj_per_mol": 347.3}
{"bond": "C-S", "radicals_formed": "[CH2]OC(=O)c1cccc(CN)c1 + sulfanyl radical ([SH])", "bond_dissociation_enthalpy_kj_per_mol": 311.0}
{"bond": "N-H", "radicals_formed": "[NH]Cc1cccc(C(=O)OCS)c1 + hydrogen atom ([H])", "bond_dissociation_enthalpy_kj_per_mol": 418.5}
{"bond": "C-H", "radicals_formed": "N[CH]c1cccc(C(=O)OCS)c1 + hydrogen atom ([H])", "bond_dissociation_enthalpy_kj_per_mol": 335.9}
{"bond": "C-H", "radicals_formed": "NCc1[c]ccc(C(=O)OCS)c1 + hydrogen atom ([H])", "bond_dissociation_enthalpy_kj_per_mol": 472.6}
{"bond": "C-H", "radicals_formed": "NCc1c[c]cc(C(=O)OCS)c1 + hydrogen atom ([H])", "bond_dissociation_enthalpy_kj_per_mol": 471.8}
{"bond": "C-H", "radicals_formed": "NCc1cc[c]c(C(=O)OCS)c1 + hydrogen atom ([H])", "bond_dissociation_enthalpy_kj_per_mol": 476.6}
{"bond": "C-H", "radicals_formed": "NCc1cccc(C(=O)O[CH]S)c1 + hydrogen atom ([H])", "bond_dissociation_enthalpy_kj_per_mol": 404.0}
{"bond": "S-H", "radicals_formed": "NCc1cccc(C(=O)OC[S])c1 + hydrogen atom ([H])", "bond_dissociation_enthalpy_kj_per_mol": 367.5}
{"bond": "C-H", "radicals_formed": "NCc1[c]c(C(=O)OCS)ccc1 + hydrogen atom ([H])", "bond_dissociation_enthalpy_kj_per_mol": 476.4}

### NCc1cccc(C(=O)OC[N+](=O)[O-])c1

{"bond": "C-N", "radicals_formed": "amino radical ([NH2]) + [CH2]c1cccc(C(=O)OC[N+](=O)[O-])c1", "bond_dissociation_enthalpy_kj_per_mol": 309.3}
{"bond": "C-C", "radicals_formed": "[CH2]N + O=C(OC[N+](=O)[O-])c1c[c]ccc1", "bond_dissociation_enthalpy_kj_per_mol": 402.4}
{"bond": "C-C", "radicals_formed": "NCc1c[c]ccc1 + O=[C]OC[N+](=O)[O-]", "bond_dissociation_enthalpy_kj_per_mol": 466.9}
{"bond": "C-O", "radicals_formed": "NCc1cccc([C]=O)c1 + [O]C[N+](=O)[O-]", "bond_dissociation_enthalpy_kj_per_mol": 415.4}
{"bond": "C-O", "radicals_formed": "NCc1cccc(C([O])=O)c1 + [CH2][N+](=O)[O-]", "bond_dissociation_enthalpy_kj_per_mol": 365.2}
{"bond": "N-H", "radicals_formed": "[NH]Cc1cccc(C(=O)OC[N+](=O)[O-])c1 + hydrogen atom ([H])", "bond_dissociation_enthalpy_kj_per_mol": 419.6}
{"bond": "C-H", "radicals_formed": "N[CH]c1cccc(C(=O)OC[N+](=O)[O-])c1 + hydrogen atom ([H])", "bond_dissociation_enthalpy_kj_per_mol": 334.8}
{"bond": "C-H", "radicals_formed": "NCc1[c]ccc(C(=O)OC[N+](=O)[O-])c1 + hydrogen atom ([H])", "bond_dissociation_enthalpy_kj_per_mol": 472.1}
{"bond": "C-H", "radicals_formed": "NCc1c[c]cc(C(=O)OC[N+](=O)[O-])c1 + hydrogen atom ([H])", "bond_dissociation_enthalpy_kj_per_mol": 472.3}
{"bond": "C-H", "radicals_formed": "NCc1cc[c]c(C(=O)OC[N+](=O)[O-])c1 + hydrogen atom ([H])", "bond_dissociation_enthalpy_kj_per_mol": 476.6}
{"bond": "C-H", "radicals_formed": "NCc1cccc(C(=O)O[CH][N+](=O)[O-])c1 + hydrogen atom ([H])", "bond_dissociation_enthalpy_kj_per_mol": 417.0}
{"bond": "C-H", "radicals_formed": "NCc1[c]c(C(=O)OC[N+](=O)[O-])ccc1 + hydrogen atom ([H])", "bond_dissociation_enthalpy_kj_per_mol": 479.9}
{"bond": "C-N", "radicals_formed": "[CH2]OC(=O)c1cccc(CN)c1 + O=[N+][O-]", "bond_dissociation_enthalpy_kj_per_mol": 245.0}

### NCc1cccc(C(=O)OCc2ccccc2)c1

{"bond": "C-N", "radicals_formed": "amino radical ([NH2]) + [CH2]c1cccc(C(=O)OCc2ccccc2)c1", "bond_dissociation_enthalpy_kj_per_mol": 307.9}
{"bond": "C-C", "radicals_formed": "[CH2]N + O=C(OCc1ccccc1)c1c[c]ccc1", "bond_dissociation_enthalpy_kj_per_mol": 400.0}
{"bond": "C-C", "radicals_formed": "NCc1c[c]ccc1 + O=[C]OCc1ccccc1", "bond_dissociation_enthalpy_kj_per_mol": 450.1}
{"bond": "C-O", "radicals_formed": "NCc1cccc([C]=O)c1 + [O]Cc1ccccc1", "bond_dissociation_enthalpy_kj_per_mol": 419.3}
{"bond": "C-O", "radicals_formed": "NCc1cccc(C([O])=O)c1 + benzyl radical ([CH2]c1ccccc1)", "bond_dissociation_enthalpy_kj_per_mol": 319.1}
{"bond": "C-C", "radicals_formed": "[CH2]OC(=O)c1cccc(CN)c1 + phenyl radical ([c]1ccccc1)", "bond_dissociation_enthalpy_kj_per_mol": 424.8}
{"bond": "N-H", "radicals_formed": "[NH]Cc1cccc(C(=O)OCc2ccccc2)c1 + hydrogen atom ([H])", "bond_dissociation_enthalpy_kj_per_mol": 418.1}
{"bond": "C-H", "radicals_formed": "N[CH]c1cccc(C(=O)OCc2ccccc2)c1 + hydrogen atom ([H])", "bond_dissociation_enthalpy_kj_per_mol": 335.5}
{"bond": "C-H", "radicals_formed": "NCc1[c]ccc(C(=O)OCc2ccccc2)c1 + hydrogen atom ([H])", "bond_dissociation_enthalpy_kj_per_mol": 471.8}
{"bond": "C-H", "radicals_formed": "NCc1c[c]cc(C(=O)OCc2ccccc2)c1 + hydrogen atom ([H])", "bond_dissociation_enthalpy_kj_per_mol": 470.9}
{"bond": "C-H", "radicals_formed": "NCc1cc[c]c(C(=O)OCc2ccccc2)c1 + hydrogen atom ([H])", "bond_dissociation_enthalpy_kj_per_mol": 476.2}
{"bond": "C-H", "radicals_formed": "NCc1cccc(C(=O)O[CH]c2ccccc2)c1 + hydrogen atom ([H])", "bond_dissociation_enthalpy_kj_per_mol": 360.8}
{"bond": "C-H", "radicals_formed": "NCc1cccc(C(=O)OCc2[c]cccc2)c1 + hydrogen atom ([H])", "bond_dissociation_enthalpy_kj_per_mol": 471.8}
{"bond": "C-H", "radicals_formed": "NCc1cccc(C(=O)OCc2c[c]ccc2)c1 + hydrogen atom ([H])", "bond_dissociation_enthalpy_kj_per_mol": 471.3}
{"bond": "C-H", "radicals_formed": "NCc1cccc(C(=O)OCc2cc[c]cc2)c1 + hydrogen atom ([H])", "bond_dissociation_enthalpy_kj_per_mol": 471.5}
{"bond": "C-H", "radicals_formed": "NCc1[c]c(C(=O)OCc2ccccc2)ccc1 + hydrogen atom ([H])", "bond_dissociation_enthalpy_kj_per_mol": 475.0}

### Nc1cccc(C(=O)OCCc2ccccc2)c1

{"bond": "C-N", "radicals_formed": "amino radical ([NH2]) + O=C(OCCc1ccccc1)c1c[c]ccc1", "bond_dissociation_enthalpy_kj_per_mol": 437.3}
{"bond": "C-C", "radicals_formed": "Nc1c[c]ccc1 + O=[C]OCCc1ccccc1", "bond_dissociation_enthalpy_kj_per_mol": 451.3}
{"bond": "C-O", "radicals_formed": "Nc1cccc([C]=O)c1 + [O]CCc1ccccc1", "bond_dissociation_enthalpy_kj_per_mol": 420.9}
{"bond": "C-O", "radicals_formed": "Nc1cccc(C([O])=O)c1 + [CH2]Cc1ccccc1", "bond_dissociation_enthalpy_kj_per_mol": 377.5}
{"bond": "C-C", "radicals_formed": "[CH2]OC(=O)c1cccc(N)c1 + benzyl radical ([CH2]c1ccccc1)", "bond_dissociation_enthalpy_kj_per_mol": 325.3}
{"bond": "C-C", "radicals_formed": "[CH2]COC(=O)c1cccc(N)c1 + phenyl radical ([c]1ccccc1)", "bond_dissociation_enthalpy_kj_per_mol": 436.1}
{"bond": "N-H", "radicals_formed": "[NH]c1cccc(C(=O)OCCc2ccccc2)c1 + hydrogen atom ([H])", "bond_dissociation_enthalpy_kj_per_mol": 383.1}
{"bond": "C-H", "radicals_formed": "Nc1[c]ccc(C(=O)OCCc2ccccc2)c1 + hydrogen atom ([H])", "bond_dissociation_enthalpy_kj_per_mol": 473.7}
{"bond": "C-H", "radicals_formed": "Nc1c[c]cc(C(=O)OCCc2ccccc2)c1 + hydrogen atom ([H])", "bond_dissociation_enthalpy_kj_per_mol": 471.6}
{"bond": "C-H", "radicals_formed": "Nc1cc[c]c(C(=O)OCCc2ccccc2)c1 + hydrogen atom ([H])", "bond_dissociation_enthalpy_kj_per_mol": 479.9}
{"bond": "C-H", "radicals_formed": "Nc1cccc(C(=O)O[CH]Cc2ccccc2)c1 + hydrogen atom ([H])", "bond_dissociation_enthalpy_kj_per_mol": 410.3}
{"bond": "C-H", "radicals_formed": "Nc1cccc(C(=O)OC[CH]c2ccccc2)c1 + hydrogen atom ([H])", "bond_dissociation_enthalpy_kj_per_mol": 375.7}
{"bond": "C-H", "radicals_formed": "Nc1cccc(C(=O)OCCc2[c]cccc2)c1 + hydrogen atom ([H])", "bond_dissociation_enthalpy_kj_per_mol": 470.1}
{"bond": "C-H", "radicals_formed": "Nc1cccc(C(=O)OCCc2c[c]ccc2)c1 + hydrogen atom ([H])", "bond_dissociation_enthalpy_kj_per_mol": 470.6}
{"bond": "C-H", "radicals_formed": "Nc1cccc(C(=O)OCCc2cc[c]cc2)c1 + hydrogen atom ([H])", "bond_dissociation_enthalpy_kj_per_mol": 472.0}
{"bond": "C-H", "radicals_formed": "Nc1[c]c(C(=O)OCCc2ccccc2)ccc1 + hydrogen atom ([H])", "bond_dissociation_enthalpy_kj_per_mol": 478.8}